Bond strengths (calculated, isolated molecules, 298.15 K, machine-learned potential, ±0.5 kcal/mol)

**CN(C)c1ccc(C#N)[nH]1**

bond: radicals formed; bond dissociation enthalpy (kcal/mol)
C-C: CN(C)c1cc[c][nH]1 + [C]#N; 142.1
C-H: CN(C)c1[c]cc(C#N)[nH]1 + hydrogen atom, [H]; 120.1
C-H: CN(C)c1c[c]c(C#N)[nH]1 + hydrogen atom, [H]; 120.1
C-N: C[N]C + N#Cc1cc[c][nH]1; 102.6
C-H: [CH2]N(C)c1ccc(C#N)[nH]1 + hydrogen atom, [H]; 91.1
N-H: CN(C)C1=CC=C(C#N)[N]1 + hydrogen atom, [H]; 76.4
C-N: methyl radical, [CH3] + C[N]c1ccc(C#N)[nH]1; 62.3

**CN(C)c1ccc(C(C)(C)C)[nH]1**

C-H: CN(C)c1[c]cc(C(C)(C)C)[nH]1 + hydrogen atom, [H]; 119.3
C-H: CN(C)c1c[c]c(C(C)(C)C)[nH]1 + hydrogen atom, [H]; 118.4
C-C: CN(C)c1cc[c][nH]1 + tert-butyl radical, C[C](C)C; 106.8
C-H: [CH2]C(C)(C)c1ccc(N(C)C)[nH]1 + hydrogen atom, [H]; 101.7
C-N: C[N]C + CC(C)(C)c1cc[c][nH]1; 100.8
C-H: [CH2]N(C)c1ccc(C(C)(C)C)[nH]1 + hydrogen atom, [H]; 91.0
N-H: CN(C)C1=CC=C(C(C)(C)C)[N]1 + hydrogen atom, [H]; 74.3
C-C: C[C](C)c1ccc(N(C)C)[nH]1 + methyl radical, [CH3]; 73.2
C-N: methyl radical, [CH3] + C[N]c1ccc(C(C)(C)C)[nH]1; 59.0